Computed proton affinities of N#CCC(=O)C[N+](=O)[O-] (isolated molecules, 298.15 K, ±0.5 kcal/mol)

ion formed,atom,proton affinity (kcal/mol)
[NH+]#CCC(=O)C[N+](=O)[O-],N,183.6